Geometry of C#CC(CN)CN, C5H10N2, computed (isolated molecules, Å, at the energy minimum)

17
C#CC(CN)CN
H -0.779 -2.578 -1.567
H 0.224 2.008 -0.614
H -1.439 -0.248 -0.798
C -1.229 1.491 2.144
C 0.101 -0.318 0.697
C 1.263 0.355 -0.037
H -1.575 -1.596 0.328
H 1.531 1.721 -1.532
N -0.142 -1.914 -1.150
H 1.908 0.832 0.708
C -0.623 0.660 1.513
N 0.761 1.272 -1.057
H 1.845 -0.424 -0.528
H 0.258 -1.380 -1.912
H -1.761 2.209 2.716
C -0.871 -1.012 -0.264
H 0.529 -1.077 1.355

Rotational constants (GHz): 3.509, 2.040, 1.505